Deprotonation enthalpies, computed (gas phase, 298.15 K, machine-learned potential, ±0.5 kcal/mol):

**COP(OC)OCC#N**

ion formed	atom	deprotonation enthalpy (kcal/mol)
COP(OC)O[CH-]C#N	C	362.1

**COP(OC)OCC(C)=O**

ion formed	atom	deprotonation enthalpy (kcal/mol)
COP(OC)O[CH-]C(C)=O	C	358.3
[CH2-]C(=O)COP(OC)OC	C	361.6